## Calculated effects of one substituent (gas phase, 298.15 K, machine-learned potential, ±2 kJ/mol)

### Hydrogenation of the C=C bond with [H][H]

{"substituent": "H", "molecule": "Nc1ccc(C2C=C2)cc1", "product": "Nc1ccc(C2CC2)cc1", "reaction_enthalpy_kj_per_mol": -232}
{"substituent": "carbamoyl", "molecule": "NC(=O)C1=CC1c1ccc(N)cc1", "product": "NC(=O)C1CC1c1ccc(N)cc1", "reaction_enthalpy_kj_per_mol": -228}
{"substituent": "methoxy", "molecule": "COC1=CC1c1ccc(N)cc1", "product": "COC1CC1c1ccc(N)cc1", "reaction_enthalpy_kj_per_mol": -210}
{"substituent": "mercapto", "molecule": "Nc1ccc(C2C=C2S)cc1", "product": "Nc1ccc(C2CC2S)cc1", "reaction_enthalpy_kj_per_mol": -203}
{"substituent": "4-chlorophenyl", "molecule": "Nc1ccc(C2C=C2c2ccc(Cl)cc2)cc1", "product": "Nc1ccc(C2CC2c2ccc(Cl)cc2)cc1", "reaction_enthalpy_kj_per_mol": -199}
{"substituent": "trimethylsilyl", "molecule": "C[Si](C)(C)C1=CC1c1ccc(N)cc1", "product": "C[Si](C)(C)C1CC1c1ccc(N)cc1", "reaction_enthalpy_kj_per_mol": -193}

### Proton affinity

{"substituent": "cyano", "molecule": "N#CC1C=CCOO1", "product": "N#CC1C=CCO[OH+]1", "proton_affinity_kj_per_mol": 700}
{"substituent": "fluoro", "molecule": "FC1C=CCOO1", "product": "FC1C=CCO[OH+]1", "proton_affinity_kj_per_mol": 714}
{"substituent": "trifluoromethyl", "molecule": "FC(F)(F)C1C=CCOO1", "product": "FC(F)(F)C1C=CCO[OH+]1", "proton_affinity_kj_per_mol": 719}
{"substituent": "chloro", "molecule": "ClC1C=CCOO1", "product": "ClC1C=CCO[OH+]1", "proton_affinity_kj_per_mol": 727}
{"substituent": "bromo", "molecule": "BrC1C=CCOO1", "product": "BrC1C=CCO[OH+]1", "proton_affinity_kj_per_mol": 727}
{"substituent": "trifluoromethoxy", "molecule": "FC(F)(F)OC1C=CCOO1", "product": "FC(F)(F)OC1C=CCO[OH+]1", "proton_affinity_kj_per_mol": 733}
{"substituent": "difluoromethyl", "molecule": "FC(F)C1C=CCOO1", "product": "FC(F)C1C=CCO[OH+]1", "proton_affinity_kj_per_mol": 735}
{"substituent": "cyanomethyl", "molecule": "N#CCC1C=CCOO1", "product": "N#CCC1C=CCO[OH+]1", "proton_affinity_kj_per_mol": 746}
{"substituent": "H", "molecule": "C1=CCOOC1", "product": "C1=CC[OH+]OC1", "proton_affinity_kj_per_mol": 756}
{"substituent": "ethynyl", "molecule": "C#CC1C=CCOO1", "product": "C#CC1C=CCO[OH+]1", "proton_affinity_kj_per_mol": 761}
{"substituent": "4-nitrophenyl", "molecule": "O=[N+]([O-])c1ccc(C2C=CCOO2)cc1", "product": "O=[N+]([O-])c1ccc(C2C=CCO[OH+]2)cc1", "proton_affinity_kj_per_mol": 762}
{"substituent": "mercapto", "molecule": "SC1C=CCOO1", "product": "SC1C=CCO[OH+]1", "proton_affinity_kj_per_mol": 764}
{"substituent": "hydroxy", "molecule": "OC1C=CCOO1", "product": "OC1C=CCO[OH+]1", "proton_affinity_kj_per_mol": 764}
{"substituent": "fluoromethyl", "molecule": "FCC1C=CCOO1", "product": "FCC1C=CCO[OH+]1", "proton_affinity_kj_per_mol": 767}
{"substituent": "formyl", "molecule": "O=CC1C=CCOO1", "product": "O=CC1C=CCO[OH+]1", "proton_affinity_kj_per_mol": 767}
{"substituent": "4-(trifluoromethyl)phenyl", "molecule": "FC(F)(F)c1ccc(C2C=CCOO2)cc1", "product": "FC(F)(F)c1ccc(C2C=CCO[OH+]2)cc1", "proton_affinity_kj_per_mol": 774}
{"substituent": "methyl", "molecule": "CC1C=CCOO1", "product": "CC1C=CCO[OH+]1", "proton_affinity_kj_per_mol": 774}
{"substituent": "carboxy", "molecule": "O=C(O)C1C=CCOO1", "product": "O=C(O)C1C=CCO[OH+]1", "proton_affinity_kj_per_mol": 776}
{"substituent": "tert-butyl", "molecule": "CC(C)(C)C1C=CCOO1", "product": "CC(C)(C)C1C=CCO[OH+]1", "proton_affinity_kj_per_mol": 781}
{"substituent": "methylthio", "molecule": "CSC1C=CCOO1", "product": "CSC1C=CCO[OH+]1", "proton_affinity_kj_per_mol": 783}
{"substituent": "propynyl", "molecule": "CC#CC1C=CCOO1", "product": "CC#CC1C=CCO[OH+]1", "proton_affinity_kj_per_mol": 783}
{"substituent": "vinyl", "molecule": "C=CC1C=CCOO1", "product": "C=CC1C=CCO[OH+]1", "proton_affinity_kj_per_mol": 783}
{"substituent": "ethyl", "molecule": "CCC1C=CCOO1", "product": "CCC1C=CCO[OH+]1", "proton_affinity_kj_per_mol": 784}
{"substituent": "dimethylphosphino", "molecule": "CP(C)C1C=CCOO1", "product": "CP(C)C1C=CCO[OH+]1", "proton_affinity_kj_per_mol": 785}
{"substituent": "isopropyl", "molecule": "CC(C)C1C=CCOO1", "product": "CC(C)C1C=CCO[OH+]1", "proton_affinity_kj_per_mol": 787}
{"substituent": "methoxycarbonyl", "molecule": "COC(=O)C1C=CCOO1", "product": "COC(=O)C1C=CCO[OH+]1", "proton_affinity_kj_per_mol": 787}
{"substituent": "phenoxy", "molecule": "C1=CC(Oc2ccccc2)OOC1", "product": "C1=CC(Oc2ccccc2)[OH+]OC1", "proton_affinity_kj_per_mol": 788}
{"substituent": "4-chlorophenyl", "molecule": "Clc1ccc(C2C=CCOO2)cc1", "product": "Clc1ccc(C2C=CCO[OH+]2)cc1", "proton_affinity_kj_per_mol": 788}
{"substituent": "isopropenyl", "molecule": "C=C(C)C1C=CCOO1", "product": "C=C(C)C1C=CCO[OH+]1", "proton_affinity_kj_per_mol": 788}
{"substituent": "4-fluorophenyl", "molecule": "Fc1ccc(C2C=CCOO2)cc1", "product": "Fc1ccc(C2C=CCO[OH+]2)cc1", "proton_affinity_kj_per_mol": 789}
{"substituent": "dihydroxyboryl", "molecule": "OB(O)C1C=CCOO1", "product": "OB(O)C1C=CCO[OH+]1", "proton_affinity_kj_per_mol": 789}
{"substituent": "propargyl", "molecule": "C#CCC1C=CCOO1", "product": "C#CCC1C=CCO[OH+]1", "proton_affinity_kj_per_mol": 794}
{"substituent": "cyclopropyl", "molecule": "C1=CC(C2CC2)OOC1", "product": "C1=CC(C2CC2)[OH+]OC1", "proton_affinity_kj_per_mol": 794}
{"substituent": "2-thienyl", "molecule": "C1=CC(c2cccs2)OOC1", "product": "C1=CC(c2cccs2)[OH+]OC1", "proton_affinity_kj_per_mol": 795}
{"substituent": "phenyl", "molecule": "C1=CC(c2ccccc2)OOC1", "product": "C1=CC(c2ccccc2)[OH+]OC1", "proton_affinity_kj_per_mol": 798}
{"substituent": "2-furyl", "molecule": "C1=CC(c2ccco2)OOC1", "product": "C1=CC(c2ccco2)[OH+]OC1", "proton_affinity_kj_per_mol": 799}
{"substituent": "trimethylsilyl", "molecule": "C[Si](C)(C)C1C=CCOO1", "product": "C[Si](C)(C)C1C=CCO[OH+]1", "proton_affinity_kj_per_mol": 799}
{"substituent": "hydroxymethyl", "molecule": "OCC1C=CCOO1", "product": "OCC1C=CCO[OH+]1", "proton_affinity_kj_per_mol": 801}
{"substituent": "4-methylphenyl", "molecule": "Cc1ccc(C2C=CCOO2)cc1", "product": "Cc1ccc(C2C=CCO[OH+]2)cc1", "proton_affinity_kj_per_mol": 807}
{"substituent": "4-methoxyphenyl", "molecule": "COc1ccc(C2C=CCOO2)cc1", "product": "COc1ccc(C2C=CCO[OH+]2)cc1", "proton_affinity_kj_per_mol": 814}

{"substituent": "chloro", "molecule": "COc1ccc(CC(=O)Cl)cc1", "product": "COc1ccc(CC(=[OH+])Cl)cc1", "proton_affinity_kj_per_mol": 794}
{"substituent": "carboxy", "molecule": "COc1ccc(CC(=O)C(=O)O)cc1", "product": "COc1ccc(CC(=[OH+])C(=O)O)cc1", "proton_affinity_kj_per_mol": 821}
{"substituent": "H", "molecule": "COc1ccc(CC=O)cc1", "product": "COc1ccc(CC=[OH+])cc1", "proton_affinity_kj_per_mol": 830}
{"substituent": "fluoromethyl", "molecule": "COc1ccc(CC(=O)CF)cc1", "product": "COc1ccc(CC(=[OH+])CF)cc1", "proton_affinity_kj_per_mol": 835}
{"substituent": "hydroxy", "molecule": "COc1ccc(CC(=O)O)cc1", "product": "COc1ccc(CC(O)=[OH+])cc1", "proton_affinity_kj_per_mol": 843}
{"substituent": "hydroxymethyl", "molecule": "COc1ccc(CC(=O)CO)cc1", "product": "COc1ccc(CC(=[OH+])CO)cc1", "proton_affinity_kj_per_mol": 857}
{"substituent": "oxiranyl", "molecule": "COc1ccc(CC(=O)C2CO2)cc1", "product": "COc1ccc(CC(=[OH+])C2CO2)cc1", "proton_affinity_kj_per_mol": 858}
{"substituent": "methoxy", "molecule": "COC(=O)Cc1ccc(OC)cc1", "product": "COC(=[OH+])Cc1ccc(OC)cc1", "proton_affinity_kj_per_mol": 869}
{"substituent": "vinyl", "molecule": "C=CC(=O)Cc1ccc(OC)cc1", "product": "C=CC(=[OH+])Cc1ccc(OC)cc1", "proton_affinity_kj_per_mol": 880}
{"substituent": "cyclopropyl", "molecule": "COc1ccc(CC(=O)C2CC2)cc1", "product": "COc1ccc(CC(=[OH+])C2CC2)cc1", "proton_affinity_kj_per_mol": 896}
{"substituent": "amino", "molecule": "COc1ccc(CC(N)=O)cc1", "product": "COc1ccc(CC(N)=[OH+])cc1", "proton_affinity_kj_per_mol": 905}